Isomers (computed, isolated molecules, 298.15 K)

C7H11BF2O4 (±1 kJ/mol)

isomer                              relative enthalpy (kJ/mol)
O=C(O)[C@@]1(B(O)O)CCC[C@@H]1C(F)F  0
O=C(O)[C@@]1(B(O)O)CCC[C@H]1C(F)F   2

C3H6O2S (±1.2 kJ/mol)

isomer            relative enthalpy (kJ/mol)
S[C@@H]1COCO1     137
C[C@@H](S)C(=O)O  0
CSCC(=O)O         13
O=C(S)CCO         56
O=CC[C@@H](O)S    96

C12H11NS (±3 kJ/mol)

isomer                 relative enthalpy (kJ/mol)
CSc1ccc(-c2ccccc2)cn1  8
CSc1cccc(-c2ccccc2)n1  0